# Computed bond strengths of Cc1oc(F)cc1C#N (isolated molecules, 298.15 K, from a machine-learned potential, ±2 kJ/mol)

bond  radicals formed                           bond dissociation enthalpy (kJ/mol)
C-C   methyl radical ([CH3]) + N#Cc1[c]oc(F)c1  491
C-F   Cc1o[c]cc1C#N + fluorine atom ([F])       546
C-C   Cc1[c]cc(F)o1 + [C]#N                     589
C-H   [CH2]c1oc(F)cc1C#N + hydrogen atom ([H])  359
C-H   Cc1oc(F)[c]c1C#N + hydrogen atom ([H])    516